## Computed bond strengths of C[Si](C)(C)CN (isolated molecules, 298.15 K, ±1.8 kJ/mol)

bond: radicals formed, bond dissociation enthalpy (kJ/mol)
C-N: [CH2][Si](C)(C)C + [NH2], 335.2
C-Si: C[Si](C)C + [CH2]N, 335.5
C-H: C[Si](C)(C)[CH]N + [H], 363.4
C-Si: [CH3] + C[Si](C)CN, 388.0
N-H: C[Si](C)(C)C[NH] + [H], 397.7
C-H: [CH2][Si](C)(C)CN + [H], 423.2